**Conformers (computed, isolated molecules, atoms numbered as in the SMILES, hydrogens last, from a machine-learned potential, ±0.004 eV)**

**C#CCC[C@@](N)(O)COC**

conformer,shape,ΔE (eV)
1,C2-C3-C4-C5 -173°; C3-C4-C5-N6 62°; C4-C5-N6-H16 55°; C4-C5-O7-H18 75°; C4-C5-C8-O9 -62°; hydrogen bond O7-H···O9 2.23 Å,0.000
2,C2-C3-C4-C5 -174°; C3-C4-C5-N6 -65°; C4-C5-N6-H16 56°; C4-C5-O7-H18 78°; C4-C5-C8-O9 -69°; hydrogen bond O7-H···O9 2.14 Å,0.007
3,C2-C3-C4-C5 74°; C3-C4-C5-N6 -63°; C4-C5-N6-H16 37°; C4-C5-O7-H18 -155°; C4-C5-C8-O9 65°,0.021
4,C2-C3-C4-C5 -84°; C3-C4-C5-N6 174°; C4-C5-N6-H16 50°; C4-C5-O7-H18 96°; C4-C5-C8-O9 -81°; hydrogen bond O7-H···O9 2.00 Å,0.040
5,C2-C3-C4-C5 172°; C3-C4-C5-N6 -180°; C4-C5-N6-H16 -172°; C4-C5-O7-H18 -76°; C4-C5-C8-O9 55°,0.050

**Fc1nnnn1COc1ncnc2c1CSCC2**

conformer,shape,ΔE (eV)
1,N5-N6-C7-O8 64°; N6-C7-O8-C9 73°; C7-O8-C9-N10 3°,0.000
2,N5-N6-C7-O8 65°; N6-C7-O8-C9 72°; C7-O8-C9-N10 3°,0.006
3,N5-N6-C7-O8 88°; N6-C7-O8-C9 179°; C7-O8-C9-N10 -2°,0.047

**NC[C@@H](N)C=O**

conformer,shape,ΔE (eV)
1,H7-N1-C2-C3 58°; N1-C2-C3-N4 -64°; C2-C3-N4-H12 145°; C2-C3-C5-O6 -139°,0.000
2,H7-N1-C2-C3 -173°; N1-C2-C3-N4 64°; C2-C3-N4-H12 87°; C2-C3-C5-O6 -116°,0.034
3,H7-N1-C2-C3 160°; N1-C2-C3-N4 -60°; C2-C3-N4-H12 53°; C2-C3-C5-O6 9°,0.040
4,H7-N1-C2-C3 76°; N1-C2-C3-N4 174°; C2-C3-N4-H12 48°; C2-C3-C5-O6 -2°,0.077
5,H7-N1-C2-C3 -59°; N1-C2-C3-N4 173°; C2-C3-N4-H12 -69°; C2-C3-C5-O6 1°,0.112

**COc1cc(S)on1**

conformer,shape,ΔE (eV)
1,C1-O2-C3-C4 180°; C4-C5-S6-H13 179°,0.000
2,C1-O2-C3-C4 -180°; C4-C5-S6-H13 1°,0.032
3,C1-O2-C3-C4 0°; C4-C5-S6-H13 -179°,0.169
4,C1-O2-C3-C4 0°; C4-C5-S6-H13 -3°,0.208

**C=C(C#N)c1cnsc1OCC**

conformer,shape,ΔE (eV)
1,C1-C2-C5-C6 180°; S8-C9-O10-C11 1°; C9-O10-C11-C12 -179°,0.000
2,C1-C2-C5-C6 178°; S8-C9-O10-C11 7°; C9-O10-C11-C12 82°,0.042
3,C1-C2-C5-C6 -30°; S8-C9-O10-C11 -6°; C9-O10-C11-C12 -180°,0.064
4,C1-C2-C5-C6 33°; S8-C9-O10-C11 25°; C9-O10-C11-C12 77°,0.095

**N[C@@H]1CCN[C@@H]2[C@H](CSC[C@@H]2NC[C@H]2C[C@@H]3CNCN[C@@H]3C2)C1**

conformer,shape,ΔE (eV)
1,H24-N1-C2-C3 54°; C10-C11-N12-C13 -179°; C11-N12-C13-C14 -64°; N12-C13-C14-C15 -174°; N5 on C6 equatorial; C23 on C7 equatorial; N12 on C11 axial; C15 on C16 axial; C22 on C21 equatorial,0.000
2,H24-N1-C2-C3 57°; C10-C11-N12-C13 63°; C11-N12-C13-C14 176°; N12-C13-C14-C15 -57°,0.015
3,H24-N1-C2-C3 54°; C10-C11-N12-C13 64°; C11-N12-C13-C14 61°; N12-C13-C14-C15 -79°; N5 on C6 equatorial; C23 on C7 equatorial; N12 on C11 axial; C15 on C16 axial; C22 on C21 equatorial,0.106
4,H24-N1-C2-C3 60°; C10-C11-N12-C13 168°; C11-N12-C13-C14 -176°; N12-C13-C14-C15 -62°,0.179
5,H24-N1-C2-C3 54°; C10-C11-N12-C13 108°; C11-N12-C13-C14 -81°; N12-C13-C14-C15 81°; N5 on C6 equatorial; C23 on C7 equatorial; N12 on C11 axial; C15 on C16 axial; C22 on C21 equatorial,0.184